**Geometry, computed (isolated molecules, Å, at the energy minimum)**

15
C5H7ClOS
Cl 0.949 -1.040 3.062
H -2.071 -1.045 -1.990
H 0.173 -1.838 -1.689
H -0.468 1.778 -1.955
H 0.669 1.291 2.809
C -1.406 -0.328 -1.513
C 1.087 0.505 2.190
H 1.473 -1.282 0.214
C 0.608 -0.677 -0.021
H 2.147 0.686 2.019
S -1.066 0.923 -2.792
C 0.349 0.471 0.865
C -0.151 -1.003 -1.078
O -0.368 1.408 0.568
H -1.925 0.152 -0.691

Structure: O=C(/C=C\CS)CCl

16
C5H8O2S
H -1.305 2.770 -0.540
C -0.637 -0.397 -0.443
H 2.158 -2.841 -0.538
C -1.559 1.868 0.017
H -2.086 1.251 2.241
C 0.441 -1.396 -0.499
H 1.850 -0.644 0.921
H -1.614 -0.759 -0.739
O 2.714 -2.113 -0.228
C -0.456 0.872 -0.060
C 1.857 -1.016 -0.108
H 0.523 1.221 0.246
H -2.487 1.467 -0.383
S -1.807 2.452 1.722
H 2.190 -0.197 -0.752
O 0.218 -2.539 -0.858

Structure: O=C(/C=C/CS)CO